## Conformers (computed, gas phase, atoms numbered as in the SMILES, hydrogens last, from a machine-learned potential, ±0.1 kcal/mol)

### CCO[C@@H]1C[C@@H]([N+](=O)[O-])CO[C@@H]2[C@H]1CO[C@@H]2F

conformer,shape,ΔE (kcal/mol)
1,C1-C2-O3-C4 176°; C2-O3-C4-C5 -88°; C5-C6-N7-O8 -178°,0.00
2,C1-C2-O3-C4 -83°; C2-O3-C4-C5 -88°; C5-C6-N7-O8 2°,0.45
3,C1-C2-O3-C4 -179°; C2-O3-C4-C5 -73°; C5-C6-N7-O8 54°,2.76
4,C1-C2-O3-C4 -82°; C2-O3-C4-C5 -78°; C5-C6-N7-O8 52°,3.87

### CCO[C@@H]1C[C@@H]([N+](=O)[O-])CO[C@H]2[C@@H]1CO[C@@H]2F

conformer,shape,ΔE (kcal/mol)
1,C1-C2-O3-C4 179°; C2-O3-C4-C5 -157°; C5-C6-N7-O8 58°,0.00
2,C1-C2-O3-C4 -172°; C2-O3-C4-C5 -71°; C5-C6-N7-O8 -83°,0.24
3,C1-C2-O3-C4 81°; C2-O3-C4-C5 -147°; C5-C6-N7-O8 -112°,0.71
4,C1-C2-O3-C4 -82°; C2-O3-C4-C5 -82°; C5-C6-N7-O8 56°,1.75

### Sc1c[nH]c(C2CC2)n1

conformer,shape,ΔE (kcal/mol)
1,H10-S1-C2-C3 -123°; N4-C5-C6-C7 -146°,0.00
2,H10-S1-C2-C3 -4°; N4-C5-C6-C7 147°,1.11
3,H10-S1-C2-C3 -178°; N4-C5-C6-C7 -36°,2.06

17
Sc1c[nH]c(C2CC2)n1 conformer 1, 0.00 kcal/mol
S -3.244 1.908 -0.026
C -1.629 1.357 0.369
C -0.792 1.928 1.286
N 0.383 1.217 1.186
C 0.203 0.255 0.240
C 1.247 -0.709 -0.129
C 1.317 -1.163 -1.566
C 0.820 -2.103 -0.517
N -1.001 0.317 -0.282
H -3.868 0.759 0.257
H -0.930 2.739 1.975
H 1.220 1.374 1.715
H 2.180 -0.608 0.406
H 2.296 -1.333 -1.985
H 0.583 -0.728 -2.226
H -0.242 -2.290 -0.486
H 1.458 -2.919 -0.215

17
Sc1c[nH]c(C2CC2)n1 conformer 2, 1.11 kcal/mol
S 1.898 3.148 -0.253
C 0.913 1.763 -0.679
C 0.346 1.404 -1.869
N -0.315 0.220 -1.596
C -0.123 -0.069 -0.285
C -0.682 -1.259 0.367
C 0.115 -1.905 1.473
C -1.125 -1.141 1.805
N 0.619 0.847 0.301
H 1.963 3.648 -1.491
H 0.348 1.857 -2.842
H -0.844 -0.328 -2.248
H -1.257 -1.910 -0.276
H 0.091 -2.982 1.540
H 1.058 -1.433 1.701
H -2.006 -1.691 2.099
H -0.999 -0.167 2.252

17
Sc1c[nH]c(C2CC2)n1 conformer 3, 2.06 kcal/mol
S 1.340 -1.527 3.560
C 0.703 -1.139 1.974
C 0.206 -2.005 1.043
N -0.154 -1.205 -0.026
C 0.134 0.080 0.304
C -0.102 1.234 -0.572
C 0.082 1.111 -2.064
C -1.295 1.266 -1.493
N 0.657 0.156 1.510
H 1.573 -0.249 3.867
H 0.080 -3.071 1.036
H -0.561 -1.524 -0.886
H 0.194 2.163 -0.112
H 0.518 1.950 -2.583
H 0.370 0.143 -2.447
H -1.797 2.212 -1.622
H -1.947 0.405 -1.489

### O=S(=O)(NCO[C@@H]1CCCS[C@@H]1CO)c1ccccc1

conformer,shape,ΔE (kcal/mol)
1,O1-S2-N4-C5 -42°; S2-N4-C5-O6 -74°; N4-C5-O6-C7 -126°; C5-O6-C7-C8 -124°; S11-C12-C13-O14 -59°; O6 on C7 axial; C13 on C12 equatorial; hydrogen bond N4-H···O14 2.05 Å,0.00
2,O1-S2-N4-C5 47°; S2-N4-C5-O6 87°; N4-C5-O6-C7 -171°; C5-O6-C7-C8 -64°; S11-C12-C13-O14 172°; O6 on C7 axial; C13 on C12 equatorial,0.44
3,O1-S2-N4-C5 -9°; S2-N4-C5-O6 -113°; N4-C5-O6-C7 65°; C5-O6-C7-C8 -137°; S11-C12-C13-O14 170°; O6 on C7 axial; C13 on C12 equatorial; hydrogen bond O14-H···O1 2.01 Å,0.52
4,O1-S2-N4-C5 -173°; S2-N4-C5-O6 121°; N4-C5-O6-C7 -69°; C5-O6-C7-C8 -78°; S11-C12-C13-O14 69°; O6 on C7 axial; C13 on C12 equatorial,1.30
5,O1-S2-N4-C5 -151°; S2-N4-C5-O6 -124°; N4-C5-O6-C7 73°; C5-O6-C7-C8 -154°; S11-C12-C13-O14 57°,2.82

### O=S(=O)(NCO[C@@H]1CCCS[C@H]1CO)c1ccccc1

conformer,shape,ΔE (kcal/mol)
1,O1-S2-N4-C5 175°; S2-N4-C5-O6 -117°; N4-C5-O6-C7 66°; C5-O6-C7-C8 -164°; S11-C12-C13-O14 -56°; O6 on C7 axial; C13 on C12 axial,0.00
2,O1-S2-N4-C5 -4°; S2-N4-C5-O6 105°; N4-C5-O6-C7 -60°; C5-O6-C7-C8 -93°; S11-C12-C13-O14 71°; hydrogen bond N4-H···O14 2.04 Å,0.95
3,O1-S2-N4-C5 -35°; S2-N4-C5-O6 -73°; N4-C5-O6-C7 -67°; C5-O6-C7-C8 -69°; S11-C12-C13-O14 -58°,3.20
4,O1-S2-N4-C5 -28°; S2-N4-C5-O6 72°; N4-C5-O6-C7 64°; C5-O6-C7-C8 -102°; S11-C12-C13-O14 -58°; O6 on C7 axial; C13 on C12 axial,3.95
5,O1-S2-N4-C5 -30°; S2-N4-C5-O6 -155°; N4-C5-O6-C7 70°; C5-O6-C7-C8 -159°; S11-C12-C13-O14 -58°,4.43

### C1CNCCSC1

conformer,shape,ΔE (kcal/mol)
1,differs in other angles,0.00
2,differs in other angles,1.19

18
C1CNCCSC1 conformer 1, 0.00 kcal/mol
C -1.130 -1.255 -0.029
C -1.272 -0.014 -0.907
N -0.051 0.649 -1.343
C 0.647 1.395 -0.311
C 1.800 0.690 0.403
S 1.502 -1.029 0.891
C -0.277 -1.068 1.220
H -0.702 -2.072 -0.613
H -2.135 -1.569 0.271
H -1.846 -0.283 -1.795
H -1.863 0.736 -0.376
H 0.571 -0.009 -1.794
H -0.093 1.710 0.425
H 1.060 2.313 -0.738
H 2.670 0.635 -0.253
H 2.087 1.278 1.276
H -0.399 -1.924 1.883
H -0.569 -0.184 1.789

18
C1CNCCSC1 conformer 2, 1.19 kcal/mol
C -1.057 -0.993 -0.462
C -1.288 0.487 -0.083
N -0.293 0.994 0.851
C 0.977 1.375 0.258
C 1.586 0.229 -0.533
S 1.618 -1.357 0.325
C -0.157 -1.732 0.517
H -0.649 -1.081 -1.468
H -2.024 -1.499 -0.483
H -2.252 0.571 0.418
H -1.351 1.089 -1.000
H -0.673 1.772 1.369
H 1.650 1.658 1.067
H 0.884 2.234 -0.425
H 1.082 0.112 -1.492
H 2.631 0.448 -0.753
H -0.239 -2.805 0.355
H -0.446 -1.502 1.539